A relaxed molecule, calculated positions (pm). Atoms in the order of the SMILES, hydrogens last

19
C4H8BNO4S
C -133.3 184.7 -201.0
S -27.6 43.5 -170.3
O 111.2 98.6 -161.0
C -84.0 15.4 -1.1
C -9.3 -96.6 73.0
O -94.7 -131.2 181.3
C 5.8 -213.6 -16.6
N 20.4 -304.2 -87.1
B 137.3 -55.4 128.2
O 162.4 -107.1 251.9
O 226.2 21.3 64.9
H -109.2 219.9 -300.9
H -237.4 153.3 -196.6
H -111.6 261.7 -127.4
H -189.2 -13.2 -8.0
H -75.0 109.1 54.0
H -38.2 -156.7 255.0
H 249.5 -83.8 284.5
H 196.8 54.3 -22.7

SMILES: C[S@@](=O)C[C@@](O)(C#N)B(O)O